Enthalpies of isomers, calculated (isolated molecules, 298.15 K)

**C8H11BrN2O3S3 (±0.3 kcal/mol)**

isomer: relative enthalpy (kcal/mol)
- N#C[C@@]12SCC[C@@]1(Br)C[C@H](S)[C@]2(O)S(N)(=O)=O: 14.9
- N#C[C@@]12SCC[C@@]1(Br)C[C@H](S)[C@@]2(O)S(N)(=O)=O: 10.3
- N#C[C@@]12SCC[C@@]1(Br)C[C@@H](S)[C@]2(O)S(N)(=O)=O: 10.2
- N#C[C@@]12SCC[C@]1(Br)C[C@@H](S)[C@@]2(O)S(N)(=O)=O: 0.0

**C13H19ClO2 (±0.7 kcal/mol)**

- CC(C)(C)COCOCc1ccc(Cl)cc1: 15.0
- CC(C)(C)[C@@H](O)[C@H](O)Cc1ccc(Cl)cc1: 0.0